Dissociation curves, computed (isolated molecules, molecules kept rigid in the shapes that they have in contact, zero with the same shapes far apart, from a machine-learned potential, ±0.4 kJ/mol)

O=C1OC[C@@H]1Br and CC#N (acetonitrile), C···N

distance (Å)	energy (kJ/mol)
2.83	-15
3.03	-27
3.23	-30
3.43	-28
3.63	-25
3.93	-20
4.23	-16
4.73	-11
5.23	-7
6.23	-4
7.23	-2
9.23	-1

C=C(C)COC and O=c1cccc[nH]1 (2-pyridone), O···H

distance (Å)	energy (kJ/mol)
1.45	-15
1.65	-38
1.85	-44
2.05	-41
2.25	-36
2.55	-27
2.85	-20
3.35	-12
3.85	-7
4.85	-3
5.85	-1
7.85	0

[H][H] (hydrogen) and S=C=S (carbon disulfide), H···S

distance (Å)	energy (kJ/mol)
2.87	-1
3.07	-2
3.27	-2
3.47	-2
3.67	-2
3.97	-1
4.27	-1
4.77	-1
5.27	0
6.27	0
7.27	0
9.27	0

O (water) and CS(C)(=O)=O (dimethyl sulfone), O···S

distance (Å)	energy (kJ/mol)
2.95	-15
3.15	-32
3.35	-36
3.55	-34
3.75	-29
4.05	-23
4.35	-17
4.85	-11
5.35	-7
6.35	-3
7.35	-2
9.35	-1

CSCC(N)=O and c1ccccc1 (benzene), C···C

distance (Å)	energy (kJ/mol)
3.09	-12
3.29	-21
3.49	-23
3.69	-22
3.89	-19
4.19	-15
4.49	-12
4.99	-8
5.49	-5
6.49	-2
7.49	-1
9.49	0

CCCC(C)=O and C1CO1 (ethylene oxide), C···O

distance (Å)	energy (kJ/mol)
2.47	-12
2.67	-24
2.87	-26
3.07	-25
3.27	-22
3.57	-17
3.87	-13
4.37	-8
4.87	-5
5.87	-2
6.87	-1
8.87	-1